## Vibrations of CC(=O)N[C@]1(C(N)=O)CCCC[C@@H]1S(C)(=O)=O, C10H18N2O4S, computed (isolated molecules, harmonic)

Harmonic vibrations (cm^-1): 43, 50, 70, 82, 95, 123, 133, 154, 176, 199, 209, 238, 246, 258, 273, 313, 324, 346, 375, 381, 428, 468, 488, 494, 511, 524, 559, 576, 623, 654, 663, 670, 748, 757, 774, 789, 828, 875, 907, 950, 958, 968, 978, 997, 1008, 1047, 1054, 1064, 1090, 1103, 1131, 1156, 1165, 1171, 1192, 1248, 1270, 1299, 1321, 1332, 1336, 1349, 1360, 1371, 1385, 1387, 1395, 1406, 1415, 1461, 1462, 1480, 1487, 1491, 1497, 1498, 1508, 1598, 1641, 1728, 1754, 3027, 3036, 3050, 3051, 3058, 3063, 3084, 3087, 3091, 3103, 3127, 3139, 3156, 3168, 3180, 3495, 3554, 3680
Zero-point energy: 183.1 kcal/mol
Entropy at 298.15 K (vibrations below 60 cm^-1 counted as 60): 558.3 J/(mol K)
Rotational constants (GHz): 0.552, 0.392, 0.366